Conformers of CP(C)N([C@@]12CCCCC[C@@H]1CCCC2)S(=O)(=O)[C@H]1CS1 (computed, isolated molecules, atoms numbered as in the SMILES, hydrogens last, from a machine-learned potential, ±0.004 eV):

conformer: shape | ΔE (eV)
1: C1-P2-N4-C5 144°; P2-N4-C5-C6 91°; P2-N4-S16-O17 -14°; N4-S16-C19-C20 105°; N4 on C5 axial; C6 on C5 equatorial; C10 on C11 axial | 0.000
2: C1-P2-N4-C5 124°; P2-N4-C5-C6 -89°; P2-N4-S16-O17 0°; N4-S16-C19-C20 -143°; N4 on C5 axial; C6 on C5 equatorial; C10 on C11 axial | 0.111
3: C1-P2-N4-C5 -146°; P2-N4-C5-C6 -94°; P2-N4-S16-O17 145°; N4-S16-C19-C20 -173°; N4 on C5 axial; C6 on C5 equatorial; C10 on C11 axial | 0.119
4: C1-P2-N4-C5 132°; P2-N4-C5-C6 -162°; P2-N4-S16-O17 151°; N4-S16-C19-C20 -168° | 0.223
5: C1-P2-N4-C5 115°; P2-N4-C5-C6 -97°; P2-N4-S16-O17 161°; N4-S16-C19-C20 -110° | 0.264